## Heats of reaction, computed (gas phase, 298.15 K, ±0.7 kcal/mol)

reaction,ΔH (kcal/mol)
C=Cn1nc(Br)nc1N + water (O) ⇌ CC(O)n1nc(Br)nc1N,-15.6
C=Cn1nc(Br)nc1N + bromine (BrBr) ⇌ Nc1nc(Br)nn1C(Br)CBr,-26.0
C=Cn1nc(C)c(CN)c1O + water (O) ⇌ Cc1nn(C(C)O)c(O)c1CN,-13.5
C=Cn1nc(C)c(CN)c1O + hydrogen chloride (Cl) ⇌ Cc1nn(CCCl)c(O)c1CN,-12.4
C=Cn1nnc(F)n1 + hydrogen chloride (Cl) ⇌ Fc1nnn(CCCl)n1,-13.0
C=Cn1nnc(F)n1 + water (O) ⇌ OCCn1nnc(F)n1,-9.5
C=Cn1nnc(N(CC(O)C(C)=O)C(=O)c2ncsn2)n1 + hydrogen bromide (Br) ⇌ CC(=O)C(O)CN(C(=O)c1ncsn1)c1nnn(CCBr)n1,-13.9
C=Cn1nnc(N(CC(O)C(C)=O)C(=O)c2ncsn2)n1 + methane (C) ⇌ C=Cn1nnc(N(CC(C)O)C(=O)c2ncsn2)n1 + acetaldehyde (CC=O),9.5